## Proton affinities (computed, gas phase, 298.15 K, machine-learned potential, ±0.019 eV)

### NCC(=O)NCF

ion formed: atom; proton affinity (eV)
- [NH3+]CC(=O)NCF: N; 9.322
- NCC(=[OH+])NCF: O; 9.186

### OCC=NCS

- OCC=[NH+]CS: N; 9.584
- OCC=NC[SH2+]: S; 8.252